**Isomers, calculated (isolated molecules, 298.15 K)**

C10H18O2S (±1 kJ/mol):

isomer	relative enthalpy (kJ/mol)
CS[C@@H]1CC[C@@H](C(C)=O)[C@H]1CCO	10
CS[C@@H]1CC[C@H](C(C)=O)[C@H]1CCO	0
CS[C@@H]1CC[C@@H](C(C)=O)[C@@H]1CCO	3
CS[C@@H]1CC[C@H](C(C)=O)[C@@H]1CCO	20

C10H15N3O (±3 kJ/mol):

isomer	relative enthalpy (kJ/mol)
CCc1cc(CN)nc(NC(C)=O)c1	0
NCNC(=O)[C@@H](N)Cc1ccccc1	20
NCCC(=O)NCc1ccc(N)cc1	23

C11H8N2O2 (±3 kJ/mol):

isomer	relative enthalpy (kJ/mol)
N#CCC(=O)[C@@H](O)c1ccc(C#N)cc1	0
N#CC[C@@H]1C=C1c1ccc([N+](=O)[O-])cc1	425
N#CCC#CCc1ccc([N+](=O)[O-])cc1	384
C=C(/C=C/C#N)c1ccc([N+](=O)[O-])cc1	303
N#C/C=C\C=C\c1ccc([N+](=O)[O-])cc1	286
N#Cc1ccc(C[C@@](O)(C#N)C=O)cc1	28
N#Cc1ccc([C@@H]2[C@@H]3[C@H]2[C@H]3[N+](=O)[O-])cc1	424
N#CCC=C=Cc1ccc([N+](=O)[O-])cc1	361